## Geometry and vibrations (calculated, gas phase, Å, at the energy minimum)

### CP(C)C[C@H](Cl)C=O, C5H10ClOP

Harmonic vibrations (cm^-1): 27, 67, 95, 127, 191, 202, 214, 225, 263, 301, 361, 385, 578, 658, 699, 728, 778, 806, 838, 882, 913, 939, 972, 1035, 1104, 1170, 1229, 1266, 1318, 1331, 1345, 1406, 1446, 1467, 1468, 1477, 1483, 1783, 2969, 3027, 3029, 3032, 3061, 3087, 3114, 3115, 3131, 3148
Zero-point energy: 372.6 kJ/mol
Entropy at 298.15 K (vibrations below 60 cm^-1 counted as 60): 429.5 J/(mol K)
Rotational constants (GHz): 1.969, 0.896, 0.659

18
CP(C)C[C@H](Cl)C=O
C 1.0291 1.4833 -1.2573
P 1.2589 0.3808 0.1925
C 1.0415 1.6316 1.5190
C -0.4066 -0.4104 0.3319
C -0.5607 -1.6870 -0.4626
Cl -0.6814 -1.3890 -2.2272
C -1.7912 -2.4931 -0.0805
O -2.3893 -2.3302 0.9503
H 0.0889 2.0342 -1.2014
H 1.0498 0.9056 -2.1776
H 1.8550 2.1940 -1.2806
H 1.0174 1.1415 2.4910
H 0.1244 2.2081 1.3873
H 1.8905 2.3137 1.5061
H -1.2108 0.2860 0.0824
H -0.5340 -0.6829 1.3830
H 0.3120 -2.3316 -0.3389
H -2.0934 -3.2546 -0.8174

### CP(C)C[C@H](Cl)CC(=O)O, C6H12ClO2P

Harmonic vibrations (cm^-1): 30, 41, 50, 117, 154, 168, 186, 207, 225, 241, 282, 287, 343, 439, 494, 550, 613, 659, 665, 702, 728, 753, 811, 842, 892, 900, 923, 938, 972, 1018, 1114, 1167, 1186, 1218, 1256, 1299, 1317, 1320, 1334, 1376, 1429, 1453, 1461, 1468, 1469, 1478, 1483, 1810, 3024, 3027, 3034, 3068, 3090, 3106, 3111, 3112, 3121, 3128, 3146, 3770
Zero-point energy: 464.2 kJ/mol
Entropy at 298.15 K (vibrations below 60 cm^-1 counted as 60): 469.1 J/(mol K)
Rotational constants (GHz): 1.144, 0.655, 0.476

22
CP(C)C[C@H](Cl)CC(=O)O
C -0.6589 -1.0854 -2.5273
P -0.7838 -0.9550 -0.7010
C -2.5516 -0.4699 -0.5808
C -0.0640 0.7286 -0.4043
C 1.4031 0.7669 -0.0082
Cl 2.4279 0.1427 -1.3522
C 1.7403 -0.0343 1.2368
C 1.1515 0.5721 2.4802
O 0.5748 1.6270 2.5499
O 1.3640 -0.2120 3.5531
H -1.2730 -1.9230 -2.8580
H 0.3709 -1.2781 -2.8177
H -1.0060 -0.1758 -3.0207
H -2.7770 0.4013 -1.1982
H -2.8024 -0.2459 0.4551
H -3.1748 -1.3018 -0.9070
H -0.2229 1.3635 -1.2788
H -0.6236 1.1697 0.4240
H 1.7150 1.7994 0.1264
H 1.3907 -1.0625 1.1443
H 2.8208 -0.0775 1.3760
H 0.9790 0.2498 4.3087

### CP(C)C[C@H](Cl)CN, C5H13ClNP

Harmonic vibrations (cm^-1): 31, 76, 106, 153, 191, 198, 211, 242, 272, 279, 295, 306, 391, 506, 670, 691, 728, 748, 789, 832, 860, 888, 918, 956, 968, 1028, 1089, 1127, 1185, 1192, 1230, 1291, 1318, 1333, 1335, 1356, 1440, 1461, 1468, 1472, 1477, 1483, 1507, 1657, 2986, 3023, 3026, 3031, 3074, 3083, 3105, 3113, 3114, 3126, 3128, 3508, 3596
Zero-point energy: 470.5 kJ/mol
Entropy at 298.15 K (vibrations below 60 cm^-1 counted as 60): 436.0 J/(mol K)
Rotational constants (GHz): 2.195, 0.704, 0.629

21
CP(C)C[C@H](Cl)CN
C -0.1263 -2.6500 1.2466
P -0.5478 -0.8755 1.0416
C -2.1227 -1.0545 0.1133
C 0.5916 -0.5175 -0.3764
C 0.4670 0.9028 -0.8924
Cl 1.4015 1.0488 -2.4350
C 0.9780 1.9450 0.0796
N 0.7008 3.2856 -0.4125
H -0.8276 -3.1075 1.9433
H 0.8737 -2.7417 1.6686
H -0.1644 -3.1898 0.2989
H -2.8783 -1.4766 0.7753
H -2.4795 -0.0786 -0.2136
H -2.0099 -1.7041 -0.7565
H 0.3882 -1.2234 -1.1845
H 1.6162 -0.6906 -0.0379
H -0.5564 1.1421 -1.1748
H 2.0389 1.7405 0.2692
H 0.4413 1.8047 1.0194
H 1.2442 3.4654 -1.2471
H 0.9714 3.9747 0.2749

### CP(C)C[C@H](Cl)c1ccc(C(F)(F)F)cc1, C11H13ClF3P

Harmonic vibrations (cm^-1): 8, 31, 42, 68, 93, 113, 132, 152, 183, 199, 224, 234, 246, 267, 292, 321, 330, 398, 408, 423, 465, 533, 584, 608, 619, 642, 680, 722, 728, 734, 763, 788, 812, 831, 847, 856, 865, 908, 942, 970, 977, 994, 1037, 1057, 1092, 1126, 1157, 1177, 1205, 1208, 1215, 1230, 1282, 1318, 1327, 1334, 1341, 1358, 1377, 1450, 1456, 1466, 1469, 1477, 1482, 1558, 1630, 1668, 3024, 3027, 3031, 3089, 3108, 3111, 3114, 3130, 3134, 3188, 3191, 3212, 3214
Zero-point energy: 574.8 kJ/mol
Entropy at 298.15 K (vibrations below 60 cm^-1 counted as 60): 550.9 J/(mol K)
Rotational constants (GHz): 0.651, 0.226, 0.187

29
CP(C)C[C@H](Cl)c1ccc(C(F)(F)F)cc1
C -0.5342 3.5730 1.7924
P -0.8581 1.7996 1.4408
C -0.7696 1.8685 -0.3931
C 0.8337 1.1630 1.8686
C 0.8822 -0.3540 1.9726
Cl 2.5159 -0.8573 2.5470
C 0.5483 -1.0359 0.6758
C -0.6879 -1.6592 0.5319
C -1.0663 -2.2024 -0.6907
C -0.1983 -2.1273 -1.7722
C -0.6281 -2.6647 -3.1046
F -1.4179 -3.7364 -2.9796
F -1.3221 -1.7519 -3.8022
F 0.4138 -3.0208 -3.8622
C 1.0467 -1.5192 -1.6355
C 1.4163 -0.9776 -0.4139
H 0.3793 3.9227 1.3090
H -0.4523 3.7296 2.8669
H -1.3730 4.1655 1.4286
H 0.1606 2.3243 -0.7369
H -1.6078 2.4665 -0.7512
H -0.8599 0.8722 -0.8217
H 1.5748 1.5143 1.1460
H 1.0903 1.5852 2.8419
H 0.1951 -0.6909 2.7453
H -1.3640 -1.7099 1.3745
H -2.0261 -2.6857 -0.7993
H 1.7211 -1.4760 -2.4779
H 2.3873 -0.5153 -0.3004